Enthalpies of isomers, computed (gas phase, 298.15 K):

**C8H10FN5O4S (±3 kJ/mol)**

| isomer | ΔH relative to the lowest isomer listed (kJ/mol) |
| --- | --- |
| C[C@H]1N[C@]1(/N=N/c1noc(S(C)(=O)=O)c1F)C(N)=O | 0.0 |
| O=[N+]([O-])[C@]1(F)CCC[C@H]1NS(=O)(=O)c1nccnn1 | 0.4 |

**C7H12O2Si (±0.8 kJ/mol)**

| isomer | ΔH relative to the lowest isomer listed (kJ/mol) |
| --- | --- |
| O=C1OC[C@H]([SiH3])[C@H]1C1CC1 | 0.0 |
| O=C1OC[C@H]([SiH3])[C@@H]1C1CC1 | 2.7 |

**C4H4FNO3 (±0.8 kJ/mol)**

| isomer | ΔH relative to the lowest isomer listed (kJ/mol) |
| --- | --- |
| O=C(O)[C@@H]1NC(=O)[C@H]1F | 0.0 |
| O=C1N[C@H](C(=O)O)[C@@H]1F | 1.0 |

**C5H10OS (±0.7 kJ/mol)**

| isomer | ΔH relative to the lowest isomer listed (kJ/mol) |
| --- | --- |
| CO/C=C(\C)SC | 0.0 |
| CO/C=C(/C)SC | 6.7 |

**C12H12O2 (±3 kJ/mol)**

| isomer | ΔH relative to the lowest isomer listed (kJ/mol) |
| --- | --- |
| COCc1ccc(-c2ccco2)cc1 | 0.0 |
| OCc1ccc2cc(C3CC3)oc2c1 | 6.7 |
| OCc1cc2ccc(C3CC3)cc2o1 | 12.4 |

**C4H4N4O (±0.8 kJ/mol)**

| isomer | ΔH relative to the lowest isomer listed (kJ/mol) |
| --- | --- |
| O/N=C\c1ncncn1 | 0.0 |
| O/N=C/c1ncncn1 | 0.1 |